# Effects of one substituent (calculated, gas phase, 298.15 K, ±2 kJ/mol)

## Bond dissociation enthalpy

substituent	molecule	product	bond dissociation enthalpy (kJ/mol)
H	CNC(=O)COS(=O)(=O)O	[CH2]NC(=O)COS(=O)(=O)O + [H]	398.4
vinyl	C=CCNC(=O)COS(=O)(=O)O	C=C[CH]NC(=O)COS(=O)(=O)O + [H]	339.3
isopropyl	CC(C)CNC(=O)COS(=O)(=O)O	CC(C)[CH]NC(=O)COS(=O)(=O)O + [H]	401.5
methylthio	CSCNC(=O)COS(=O)(=O)O	CS[CH]NC(=O)COS(=O)(=O)O + [H]	387.6
acetoxy	CC(=O)OCNC(=O)COS(=O)(=O)O	CC(=O)O[CH]NC(=O)COS(=O)(=O)O + [H]	413.6
methoxycarbonyl	COC(=O)CNC(=O)COS(=O)(=O)O	COC(=O)[CH]NC(=O)COS(=O)(=O)O + [H]	366.5
phenyl	O=C(COS(=O)(=O)O)NCc1ccccc1	O=C(COS(=O)(=O)O)N[CH]c1ccccc1 + [H]	353.0
benzyl	O=C(COS(=O)(=O)O)NCCc1ccccc1	O=C(COS(=O)(=O)O)N[CH]Cc1ccccc1 + [H]	389.6

substituent	molecule	product	bond dissociation enthalpy (kJ/mol)
tert-butyl	C=CCCNC(=O)C(N)C(C)(C)C	C=CCCN[C]=O + CC(C)(C)[CH]N	341.2
cyclopropyl	C=CCCNC(=O)C(N)C1CC1	C=CCCN[C]=O + N[CH]C1CC1	344.3
H	C=CCCNC(=O)CN	C=CCCN[C]=O + [CH2]N	344.5
ethynyl	C#CC(N)C(=O)NCCC=C	C#C[CH]N + C=CCCN[C]=O	288.5
chloro	C=CCCNC(=O)C(N)Cl	C=CCCN[C]=O + N[CH]Cl	347.1
methyl	C=CCCNC(=O)C(C)N	C=CCCN[C]=O + C[CH]N	344.8

## Proton affinity

substituent	molecule	product	proton affinity (kJ/mol)
dimethylamino	CN(C)c1csc(-c2ccccc2)n1	CN(C)c1csc(-c2ccccc2)[nH+]1	950.0
formyl	O=Cc1csc(-c2ccccc2)n1	O=Cc1csc(-c2ccccc2)[nH+]1	917.8
amino	Nc1csc(-c2ccccc2)n1	Nc1csc(-c2ccccc2)[nH+]1	937.4
methylsulfonyl	CS(=O)(=O)c1csc(-c2ccccc2)n1	CS(=O)(=O)c1csc(-c2ccccc2)[nH+]1	903.8
vinyl	C=Cc1csc(-c2ccccc2)n1	C=Cc1csc(-c2ccccc2)[nH+]1	937.3
trifluoromethyl	FC(F)(F)c1csc(-c2ccccc2)n1	FC(F)(F)c1csc(-c2ccccc2)[nH+]1	892.6
acetamido	CC(=O)Nc1csc(-c2ccccc2)n1	CC(=O)Nc1csc(-c2ccccc2)[nH+]1	950.6
tert-butyl	CC(C)(C)c1csc(-c2ccccc2)n1	CC(C)(C)c1csc(-c2ccccc2)[nH+]1	953.6
phenyl	c1ccc(-c2csc(-c3ccccc3)n2)cc1	c1ccc(-c2csc(-c3ccccc3)[nH+]2)cc1	948.4
acetoxy	CC(=O)Oc1csc(-c2ccccc2)n1	CC(=O)Oc1csc(-c2ccccc2)[nH+]1	937.0
ethynyl	C#Cc1csc(-c2ccccc2)n1	C#Cc1csc(-c2ccccc2)[nH+]1	929.5
methoxy	COc1csc(-c2ccccc2)n1	COc1csc(-c2ccccc2)[nH+]1	939.0
carbamoyl	NC(=O)c1csc(-c2ccccc2)n1	NC(=O)c1csc(-c2ccccc2)[nH+]1	924.6
benzyl	c1ccc(Cc2csc(-c3ccccc3)n2)cc1	c1ccc(Cc2csc(-c3ccccc3)[nH+]2)cc1	960.0
hydroxy	Oc1csc(-c2ccccc2)n1	Oc1csc(-c2ccccc2)[nH+]1	918.1
nitro	O=[N+]([O-])c1csc(-c2ccccc2)n1	O=[N+]([O-])c1csc(-c2ccccc2)[nH+]1	881.7
hydroxymethyl	OCc1csc(-c2ccccc2)n1	OCc1csc(-c2ccccc2)[nH+]1	949.7
acetyl	CC(=O)c1csc(-c2ccccc2)n1	CC(=O)c1csc(-c2ccccc2)[nH+]1	931.6
chloro	Clc1csc(-c2ccccc2)n1	Clc1csc(-c2ccccc2)[nH+]1	908.8
fluoro	Fc1csc(-c2ccccc2)n1	Fc1csc(-c2ccccc2)[nH+]1	893.5
ethyl	CCc1csc(-c2ccccc2)n1	CCc1csc(-c2ccccc2)[nH+]1	949.7
methoxycarbonyl	COC(=O)c1csc(-c2ccccc2)n1	COC(=O)c1csc(-c2ccccc2)[nH+]1	941.2
H	c1ccc(-c2nccs2)cc1	c1ccc(-c2[nH+]ccs2)cc1	931.7
carboxy	O=C(O)c1csc(-c2ccccc2)n1	O=C(O)c1csc(-c2ccccc2)[nH+]1	923.6
methyl	Cc1csc(-c2ccccc2)n1	Cc1csc(-c2ccccc2)[nH+]1	944.2
isopropyl	CC(C)c1csc(-c2ccccc2)n1	CC(C)c1csc(-c2ccccc2)[nH+]1	951.5
mercapto	Sc1csc(-c2ccccc2)n1	Sc1csc(-c2ccccc2)[nH+]1	926.2
methylthio	CSc1csc(-c2ccccc2)n1	CSc1csc(-c2ccccc2)[nH+]1	940.2
aminomethyl	NCc1csc(-c2ccccc2)n1	NCc1csc(-c2ccccc2)[nH+]1	965.4
cyclopropyl	c1ccc(-c2nc(C3CC3)cs2)cc1	c1ccc(-c2[nH+]c(C3CC3)cs2)cc1	946.0
cyano	N#Cc1csc(-c2ccccc2)n1	N#Cc1csc(-c2ccccc2)[nH+]1	880.9
bromo	Brc1csc(-c2ccccc2)n1	Brc1csc(-c2ccccc2)[nH+]1	912.6